Conformers of O=C1OC[C@@H](CCl)[C@H]1CO (computed, gas phase, atoms numbered as in the SMILES, hydrogens last, from a machine-learned potential, ±0.4 kJ/mol)

| conformer | shape | relative energy (kJ/mol) |
| --- | --- | --- |
| 1 | C4-C5-C6-Cl7 -69°; C5-C8-C9-O10 70°; C8-C9-O10-H19 71° | 0.0 |
| 2 | C4-C5-C6-Cl7 -176°; C5-C8-C9-O10 55°; C8-C9-O10-H19 162° | 6.1 |
| 3 | C4-C5-C6-Cl7 -67°; C5-C8-C9-O10 -59°; C8-C9-O10-H19 -173° | 6.7 |
| 4 | C4-C5-C6-Cl7 -63°; C5-C8-C9-O10 55°; C8-C9-O10-H19 158° | 8.1 |
| 5 | C4-C5-C6-Cl7 -168°; C5-C8-C9-O10 -70°; C8-C9-O10-H19 80° | 11.1 |